Enthalpies of homolysis of O=C(Cl)C[SiH3] (calculated, gas phase, 298.15 K, machine-learned potential, ±0.4 kcal/mol):

bond	radicals formed	enthalpy of homolysis (kcal/mol)
C-H	O=C(Cl)[CH][SiH3] + [H]	96.1
Si-H	O=C(Cl)C[SiH2] + [H]	92.4
C-C	O=[C]Cl + [CH2][SiH3]	85.7
C-Cl	O=[C]C[SiH3] + [Cl]	84.0
C-Si	[CH2]C(=O)Cl + [SiH3]	83.3